# Binding of pairs of molecules (calculated, isolated molecules, best geometry found, against the relaxed molecules far apart, ±0.4 kJ/mol)

pair,energy gained on contact (kJ/mol)
C[S@@](=O)CC=O with pyridine (c1ccncc1),28
O=C=C(Cl)CBr with benzene (c1ccccc1),25
O/N=C(/Br)CS with fluorobenzene (Fc1ccccc1),25
NCCCS with dimethylamine (CNC),22
CN(C)CO[SiH3] with ethylene (C=C),10
C=CC/C=C/Br with fluorobenzene (Fc1ccccc1),19